Electron affinities of radicals (calculated, isolated molecules, 298.15 K, machine-learned potential, ±0.5 kcal/mol):

radical: anion; electron affinity (kcal/mol)
- [CH2]C(=O)ON1CCCO1: [CH2-]C(=O)ON1CCCO1; 43.3
- [CH2]C(=O)CN1CCCO1: [CH2-]C(=O)CN1CCCO1; 46.8
- [C]#CN1CCCO1: [C-]#CN1CCCO1; 53.2
- [C]#CCN1CCCO1: [C-]#CCN1CCCO1; 74.0